## Computed proton affinities (gas phase, 298.15 K, from a machine-learned potential, ±0.5 kcal/mol)

### CCc1cc(C(C)=O)n[nH]1

| ion formed | atom | proton affinity (kcal/mol) |
| --- | --- | --- |
| CCc1cc(C(C)=O)[nH+][nH]1 | N | 216.8 |
| CCc1cc(C(C)=[OH+])n[nH]1 | O | 212.3 |

### COP(OC)OCC(C)C

| ion formed | atom | proton affinity (kcal/mol) |
| --- | --- | --- |
| CO[PH+](OC)OCC(C)C | P | 226.3 |
| COP(OC)[OH+]CC(C)C | O | 201.1 |
| COP(OCC(C)C)[OH+]C | O | 198.3 |

### OCCC1(SCc2cn[nH]c2)CCCC1

| ion formed | atom | proton affinity (kcal/mol) |
| --- | --- | --- |
| OCCC1(SCc2c[nH][nH+]c2)CCCC1 | N | 220.4 |
| OCCC1([SH+]Cc2cn[nH]c2)CCCC1 | S | 216.4 |
| [OH2+]CCC1(SCc2cn[nH]c2)CCCC1 | O | 212.5 |

### COC(=O)NCC(F)(F)F

| ion formed | atom | proton affinity (kcal/mol) |
| --- | --- | --- |
| COC(=[OH+])NCC(F)(F)F | O | 198.5 |
| C[OH+]C(=O)NCC(F)(F)F | O | 172.4 |

### CSc1c[nH]c(CO)c1

| ion formed | atom | proton affinity (kcal/mol) |
| --- | --- | --- |
| C[SH+]c1c[nH]c(CO)c1 | S | 207.7 |

### NC(=O)c1ncc(Cc2ccccc2)cn1

| ion formed | atom | proton affinity (kcal/mol) |
| --- | --- | --- |
| NC(=O)c1ncc(Cc2ccccc2)c[nH+]1 | N | 226.7 |
| NC(=[OH+])c1ncc(Cc2ccccc2)cn1 | O | 223.9 |

### CC(=O)N1CCC(Br)CC1

| ion formed | atom | proton affinity (kcal/mol) |
| --- | --- | --- |
| CC(=[OH+])N1CCC(Br)CC1 | O | 218.6 |

### CC(=O)Nc1c(O)cc(F)c(C(C)B(O)O)c1C#N

| ion formed | atom | proton affinity (kcal/mol) |
| --- | --- | --- |
| CC(=[OH+])Nc1c(O)cc(F)c(C(C)B(O)O)c1C#N | O | 209.3 |
| CC(=O)Nc1c(O)cc(F)c(C(C)B(O)O)c1C#[NH+] | N | 193.1 |
| CC(=O)Nc1c(O)cc(F)c(C(C)B(O)[OH2+])c1C#N | O | 189.2 |